# Geometry (calculated, isolated molecules, Å, at the energy minimum)

## O=C(O)/C=C\c1ccc(Cl)cc1, C9H7ClO2

Rotational constants (GHz): 2.587, 0.332, 0.294

19
C9H7ClO2
H -2.58 -1.81 1.21
H 1.80 -1.57 1.32
O -4.20 -0.52 0.09
C -0.69 -1.08 0.79
Cl 4.15 1.85 -1.14
C 2.73 1.03 -0.60
C 1.71 -0.72 0.66
C 0.43 -0.30 0.26
C 2.86 -0.07 0.24
O -2.62 0.81 -0.76
C -2.03 -1.05 0.67
H -4.73 0.11 -0.42
H 1.41 2.32 -1.68
C -2.91 -0.14 -0.08
C 1.48 1.46 -1.03
H -0.34 -1.89 1.43
H -0.63 1.15 -0.92
H 3.83 -0.40 0.56
C 0.34 0.81 -0.60

## O=C(O)C/C=C/Br, C4H5BrO2

Rotational constants (GHz): 7.813, 0.510, 0.488

12
C4H5BrO2
H -1.57 -0.85 -0.26
O 2.27 -0.66 1.13
H 1.05 0.79 -0.54
H 2.45 -1.03 2.01
O 0.18 -1.09 1.83
H 0.91 -0.86 -1.11
C -1.50 1.14 -0.91
C 0.53 -0.15 -0.37
H -0.94 2.03 -1.14
C -0.95 0.01 -0.50
Br -3.36 1.35 -1.12
C 0.93 -0.68 0.98

## O=C(O)C/C=C/CC(=O)O, C6H8O4

Rotational constants (GHz): 4.859, 0.416, 0.390

18
C6H8O4
C 0.01 0.01 1.94
H 0.12 -1.10 -2.03
C -0.09 0.41 -0.51
O -1.21 -0.16 -3.97
O 1.21 0.16 3.97
O -2.11 1.12 -2.36
C 0.09 -0.42 0.51
H -0.84 -0.44 2.44
H 2.01 -0.15 4.41
H 0.84 0.44 -2.44
O 2.12 -1.10 2.36
C -1.23 0.39 -2.73
C -0.02 -0.02 -1.94
H -0.31 1.46 -0.33
C 1.23 -0.38 2.73
H -0.12 1.09 2.03
H 0.31 -1.46 0.33
H -2.00 0.16 -4.42

## O=C(O)C/C=C\CC(=O)O, C6H8O4

Rotational constants (GHz): 2.616, 0.769, 0.637

18
C6H8O4
C -0.24 -1.40 0.92
H -2.22 0.97 -0.69
H -0.88 2.40 0.93
H -2.10 -1.35 -0.27
H 1.04 0.70 -1.35
O 1.59 -2.83 0.47
H -0.60 -2.34 1.34
C -1.38 0.60 -0.11
C 0.20 2.36 -0.88
O -0.01 3.52 -1.11
C -0.39 1.64 0.33
O 1.46 -0.97 -0.74
H 0.42 1.19 0.90
H 2.39 -2.91 -0.06
C -1.32 -0.71 0.13
H 0.09 -0.79 1.76
O 0.97 1.61 -1.68
C 1.00 -1.69 0.11

## O=C(O)C/C=C\CO, C5H8O3

Rotational constants (GHz): 3.655, 1.414, 1.154

16
C5H8O3
H 0.54 -1.14 3.30
O -0.12 -1.23 -1.62
C 0.41 1.12 -1.06
C -0.09 -0.76 1.58
C -1.02 0.14 0.82
H -1.55 -0.47 0.10
C -0.22 1.22 0.12
H -1.72 0.60 1.51
H 0.29 -1.54 -0.80
O 0.63 -1.60 1.09
H 0.95 2.00 -1.40
H -0.14 2.16 0.65
H 1.57 -0.20 -2.22
H 0.05 0.26 -2.96
O -0.11 -0.54 2.91
C 0.51 -0.03 -2.01